Calculated conformers (gas phase, atoms numbered as in the SMILES, hydrogens last, ±0.1 kcal/mol)

**CC(=O)O[C@H](S)CC=O**

conformer	shape	relative energy (kcal/mol)
1	C1-C2-O4-C5 -178°; C2-O4-C5-S6 -79°; O4-C5-S6-H14 75°; O4-C5-C7-C8 -68°; C5-C7-C8-O9 -10°	0.00
2	C1-C2-O4-C5 178°; C2-O4-C5-S6 -76°; O4-C5-S6-H14 77°; O4-C5-C7-C8 -170°; C5-C7-C8-O9 -145°	1.31
3	C1-C2-O4-C5 178°; C2-O4-C5-S6 -76°; O4-C5-S6-H14 76°; O4-C5-C7-C8 -59°; C5-C7-C8-O9 -119°	1.40
4	C1-C2-O4-C5 178°; C2-O4-C5-S6 -76°; O4-C5-S6-H14 73°; O4-C5-C7-C8 63°; C5-C7-C8-O9 144°	1.48
5	C1-C2-O4-C5 178°; C2-O4-C5-S6 -75°; O4-C5-S6-H14 78°; O4-C5-C7-C8 -172°; C5-C7-C8-O9 106°	1.67

**CC(=O)O[C@H](S)CCF**

conformer	shape	relative energy (kcal/mol)
1	C1-C2-O4-C5 179°; C2-O4-C5-S6 -76°; O4-C5-S6-H14 76°; O4-C5-C7-C8 -61°; C5-C7-C8-F9 -61°	0.00
2	C1-C2-O4-C5 178°; C2-O4-C5-S6 -75°; O4-C5-S6-H14 79°; O4-C5-C7-C8 -168°; C5-C7-C8-F9 62°	0.40
3	C1-C2-O4-C5 178°; C2-O4-C5-S6 -76°; O4-C5-S6-H14 76°; O4-C5-C7-C8 -62°; C5-C7-C8-F9 -177°	1.11
4	C1-C2-O4-C5 176°; C2-O4-C5-S6 -77°; O4-C5-S6-H14 -79°; O4-C5-C7-C8 -61°; C5-C7-C8-F9 -61°	1.20
5	C1-C2-O4-C5 -177°; C2-O4-C5-S6 65°; O4-C5-S6-H14 -77°; O4-C5-C7-C8 -51°; C5-C7-C8-F9 -59°	2.08

**CC(=O)O[C@H](S)CCN**

conformer	shape	relative energy (kcal/mol)
1	C1-C2-O4-C5 179°; C2-O4-C5-S6 -76°; O4-C5-S6-H14 75°; O4-C5-C7-C8 -62°; C5-C7-C8-N9 -61°	0.00
2	C1-C2-O4-C5 178°; C2-O4-C5-S6 -77°; O4-C5-S6-H14 74°; O4-C5-C7-C8 -62°; C5-C7-C8-N9 -176°	1.08
3	C1-C2-O4-C5 178°; C2-O4-C5-S6 -76°; O4-C5-S6-H14 75°; O4-C5-C7-C8 -172°; C5-C7-C8-N9 174°	1.18
4	C1-C2-O4-C5 177°; C2-O4-C5-S6 -75°; O4-C5-S6-H14 76°; O4-C5-C7-C8 64°; C5-C7-C8-N9 -179°	1.24
5	C1-C2-O4-C5 179°; C2-O4-C5-S6 -76°; O4-C5-S6-H14 75°; O4-C5-C7-C8 -55°; C5-C7-C8-N9 83°	1.45

**CC(=O)O[C@H](S)C[SiH3]**

conformer	shape	relative energy (kcal/mol)
1	C1-C2-O4-C5 179°; C2-O4-C5-S6 -76°; O4-C5-S6-H13 74°; O4-C5-C7-Si8 -51°	0.00
2	C1-C2-O4-C5 178°; C2-O4-C5-S6 -75°; O4-C5-S6-H13 74°; O4-C5-C7-Si8 -176°	0.18
3	C1-C2-O4-C5 -179°; C2-O4-C5-S6 -150°; O4-C5-S6-H13 -75°; O4-C5-C7-Si8 178°	1.82
4	C1-C2-O4-C5 -180°; C2-O4-C5-S6 -135°; O4-C5-S6-H13 -72°; O4-C5-C7-Si8 -63°	2.24
5	C1-C2-O4-C5 -178°; C2-O4-C5-S6 65°; O4-C5-S6-H13 -79°; O4-C5-C7-Si8 -173°	2.25

**CC(=O)O[C@H]([SiH3])CC(N)=O**

conformer	shape	relative energy (kcal/mol)
1	C1-C2-O4-C5 177°; C2-O4-C5-Si6 -122°; O4-C5-C7-C8 -64°; C5-C7-C8-N9 -25°; C7-C8-N9-H20 18°; hydrogen bond N9-H···O3 2.09 Å	0.00
2	C1-C2-O4-C5 180°; C2-O4-C5-Si6 -162°; O4-C5-C7-C8 -143°; C5-C7-C8-N9 72°; C7-C8-N9-H20 -175°; hydrogen bond N9-H···O3 2.16 Å	0.12
3	C1-C2-O4-C5 -175°; C2-O4-C5-Si6 -85°; O4-C5-C7-C8 -65°; C5-C7-C8-N9 147°; C7-C8-N9-H20 -179°	1.05
4	C1-C2-O4-C5 -170°; C2-O4-C5-Si6 -146°; O4-C5-C7-C8 -58°; C5-C7-C8-N9 -92°; C7-C8-N9-H20 18°	1.16
5	C1-C2-O4-C5 -178°; C2-O4-C5-Si6 -147°; O4-C5-C7-C8 70°; C5-C7-C8-N9 -58°; C7-C8-N9-H20 19°	1.42

**CC(=O)O[C@H]([SiH3])C[C@H]1CO1**

conformer	shape	relative energy (kcal/mol)
1	C1-C2-O4-C5 170°; C2-O4-C5-Si6 35°; O4-C5-C7-C8 62°; C5-C7-C8-C9 -148°	0.00
2	C1-C2-O4-C5 -178°; C2-O4-C5-Si6 -140°; O4-C5-C7-C8 -64°; C5-C7-C8-C9 94°	0.88
3	C1-C2-O4-C5 -180°; C2-O4-C5-Si6 -152°; O4-C5-C7-C8 -179°; C5-C7-C8-C9 -144°	0.93
4	C1-C2-O4-C5 -179°; C2-O4-C5-Si6 -84°; O4-C5-C7-C8 -65°; C5-C7-C8-C9 -141°	1.30
5	C1-C2-O4-C5 -180°; C2-O4-C5-Si6 -149°; O4-C5-C7-C8 64°; C5-C7-C8-C9 97°	1.69